Calculated effects of one substituent (isolated molecules, 298.15 K, ±2 kJ/mol):

Bond dissociation enthalpy

substituent        molecule                 product                             bond dissociation enthalpy (kJ/mol)
vinyl              C=CCCCc1ccccc1           [CH2]C=C + [CH2]Cc1ccccc1           316.6
2-furyl            c1ccc(CCCc2ccco2)cc1     [CH2]Cc1ccccc1 + [CH2]c1ccco1       317.8
acetamido          CC(=O)NCCCc1ccccc1       [CH2]NC(C)=O + [CH2]Cc1ccccc1       355.5
acetoxy            CC(=O)OCCCc1ccccc1       [CH2]OC(C)=O + [CH2]Cc1ccccc1       379.0
phenyl             c1ccc(CCCc2ccccc2)cc1    [CH2]c1ccccc1 + [CH2]Cc1ccccc1      328.5
methylsulfonyl     CS(=O)(=O)CCCc1ccccc1    [CH2]S(C)(=O)=O + [CH2]Cc1ccccc1    394.5
methylsulfonyloxy  CS(=O)(=O)OCCCc1ccccc1   [CH2]OS(C)(=O)=O + [CH2]Cc1ccccc1   387.5
aminomethyl        NCCCCc1ccccc1            [CH2]CN + [CH2]Cc1ccccc1            375.4
tert-butyl         CC(C)(C)CCCc1ccccc1      [CH2]C(C)(C)C + [CH2]Cc1ccccc1      374.3
ethynyl            C#CCCCc1ccccc1           C#C[CH2] + [CH2]Cc1ccccc1           334.5
trifluoromethyl    FC(F)(F)CCCc1ccccc1      [CH2]C(F)(F)F + [CH2]Cc1ccccc1      392.5
acetyl             CC(=O)CCCc1ccccc1        [CH2]C(C)=O + [CH2]Cc1ccccc1        357.3
hydroxy            OCCCc1ccccc1             [CH2]O + [CH2]Cc1ccccc1             364.9
ethyl              CCCCCc1ccccc1            [CH2]CC + [CH2]Cc1ccccc1            374.4
amino              NCCCc1ccccc1             [CH2]N + [CH2]Cc1ccccc1             347.4
cyano              N#CCCCc1ccccc1           [CH2]C#N + [CH2]Cc1ccccc1           355.7
methoxy            COCCCc1ccccc1            [CH2]OC + [CH2]Cc1ccccc1            368.0
methyl             CCCCc1ccccc1             [CH2]C + [CH2]Cc1ccccc1             372.7
azido              [N-]=[N+]=NCCCc1ccccc1   [CH2]N=[N+]=[N-] + [CH2]Cc1ccccc1   346.6
dimethylamino      CN(C)CCCc1ccccc1         [CH2]N(C)C + [CH2]Cc1ccccc1         345.3
formyl             O=CCCCc1ccccc1           [CH2]C=O + [CH2]Cc1ccccc1           350.5
hydroxymethyl      OCCCCc1ccccc1            [CH2]CO + [CH2]Cc1ccccc1            376.2
allyl              C=CCCCCc1ccccc1          [CH2]CC=C + [CH2]Cc1ccccc1          375.9
methylthio         CSCCCc1ccccc1            [CH2]SC + [CH2]Cc1ccccc1            346.7
nitrosooxy         O=NOCCCc1ccccc1          [CH2]ON=O + [CH2]Cc1ccccc1          372.8
nitro              O=[N+]([O-])CCCc1ccccc1  [CH2][N+](=O)[O-] + [CH2]Cc1ccccc1  386.1
methoxycarbonyl    COC(=O)CCCc1ccccc1       [CH2]C(=O)OC + [CH2]Cc1ccccc1       364.7
benzyl             c1ccc(CCCCc2ccccc2)cc1   [CH2]Cc1ccccc1 + [CH2]Cc1ccccc1     378.4
isopropyl          CC(C)CCCc1ccccc1         [CH2]C(C)C + [CH2]Cc1ccccc1         373.9
fluoro             FCCCc1ccccc1             [CH2]F + [CH2]Cc1ccccc1             388.9
H                  CCCc1ccccc1              [CH3] + [CH2]Cc1ccccc1              376.6
cyclopropyl        c1ccc(CCCC2CC2)cc1       [CH2]Cc1ccccc1 + [CH2]C1CC1         364.3
bromo              BrCCCc1ccccc1            [CH2]Br + [CH2]Cc1ccccc1            382.4
chloro             ClCCCc1ccccc1            [CH2]Cl + [CH2]Cc1ccccc1            376.9
carbamoyl          NC(=O)CCCc1ccccc1        [CH2]C(N)=O + [CH2]Cc1ccccc1        367.5
carboxy            O=C(O)CCCc1ccccc1        [CH2]C(=O)O + [CH2]Cc1ccccc1        364.7
mercapto           SCCCc1ccccc1             [CH2]S + [CH2]Cc1ccccc1             353.5

substituent    molecule                     product                             bond dissociation enthalpy (kJ/mol)
methyl         CCC(=O)OC(=O)CCF             [CH2]C + O=[C]OC(=O)CCF             380.0
hydroxymethyl  O=C(CCO)OC(=O)CCF            O=[C]OC(=O)CCF + [CH2]CO            386.9
carbamoyl      NC(=O)CC(=O)OC(=O)CCF        [CH2]C(N)=O + O=[C]OC(=O)CCF        360.8
nitro          O=C(CCF)OC(=O)C[N+](=O)[O-]  O=[C]OC(=O)CCF + [CH2][N+](=O)[O-]  351.6
benzyl         O=C(CCF)OC(=O)CCc1ccccc1     O=[C]OC(=O)CCF + [CH2]Cc1ccccc1     384.0
silyl          O=C(C[SiH3])OC(=O)CCF        O=[C]OC(=O)CCF + [CH2][SiH3]        374.2
H              CC(=O)OC(=O)CCF              [CH3] + O=[C]OC(=O)CCF              381.6

Hydrogenation of the C=C bond with [H][H]

substituent                molecule                        product                        reaction enthalpy (kJ/mol)
4-nitrophenyl              O=[N+]([O-])c1ccc(C2C=COC2)cc1  O=[N+]([O-])c1ccc(C2CCOC2)cc1  -104.4
formyl                     O=CC1C=COC1                     O=CC1CCOC1                     -105.5
4-fluorophenyl             Fc1ccc(C2C=COC2)cc1             Fc1ccc(C2CCOC2)cc1             -103.5
4-aminophenyl              Nc1ccc(C2C=COC2)cc1             Nc1ccc(C2CCOC2)cc1             -103.2
isopropyl                  CC(C)C1C=COC1                   CC(C)C1CCOC1                   -104.7
4-(trifluoromethyl)phenyl  FC(F)(F)c1ccc(C2C=COC2)cc1      FC(F)(F)c1ccc(C2CCOC2)cc1      -104.2
methyl                     CC1C=COC1                       CC1CCOC1                       -105.8
methylthio                 CSC1C=COC1                      CSC1CCOC1                      -98.6
nitro                      O=[N+]([O-])C1C=COC1            O=[N+]([O-])C1CCOC1            -105.1
hydroxymethyl              OCC1C=COC1                      OCC1CCOC1                      -104.1
benzyl                     C1=CC(Cc2ccccc2)CO1             c1ccc(CC2CCOC2)cc1             -105.4
trifluoromethoxy           FC(F)(F)OC1C=COC1               FC(F)(F)OC1CCOC1               -101.7
ethyl                      CCC1C=COC1                      CCC1CCOC1                      -104.2
dimethylamino              CN(C)C1C=COC1                   CN(C)C1CCOC1                   -100.8
carboxy                    O=C(O)C1C=COC1                  O=C(O)C1CCOC1                  -106.7
aminomethyl                NCC1C=COC1                      NCC1CCOC1                      -102.4
cyclopropyl                C1=CC(C2CC2)CO1                 C1CC(C2CC2)CO1                 -103.9
trifluoromethyl            FC(F)(F)C1C=COC1                FC(F)(F)C1CCOC1                -107.3
carboxymethyl              O=C(O)CC1C=COC1                 O=C(O)CC1CCOC1                 -103.4
4-pyridyl                  C1=CC(c2ccncc2)CO1              c1cc(C2CCOC2)ccn1              -104.7
chloromethyl               ClCC1C=COC1                     ClCC1CCOC1                     -103.5
cyano                      N#CC1C=COC1                     N#CC1CCOC1                     -111.1
carbamoyl                  NC(=O)C1C=COC1                  NC(=O)C1CCOC1                  -108.3
amino                      NC1C=COC1                       NC1CCOC1                       -101.9
methoxy                    COC1C=COC1                      COC1CCOC1                      -102.2
phenyl                     C1=CC(c2ccccc2)CO1              c1ccc(C2CCOC2)cc1              -103.6
methylsulfonyl             CS(=O)(=O)C1C=COC1              CS(=O)(=O)C1CCOC1              -102.7
cyclobutyl                 C1=CC(C2CCC2)CO1                C1CC(C2CCOC2)C1                -103.7
4-cyanophenyl              N#Cc1ccc(C2C=COC2)cc1           N#Cc1ccc(C2CCOC2)cc1           -104.1
2-furyl                    C1=CC(c2ccco2)CO1               c1coc(C2CCOC2)c1               -107.1
propargyl                  C#CCC1C=COC1                    C#CCC1CCOC1                    -103.5
H                          C1=COCC1                        C1CCOC1                        -104.8
2-oxopropyl                CC(=O)CC1C=COC1                 CC(=O)CC1CCOC1                 -102.7
fluoro                     FC1C=COC1                       FC1CCOC1                       -101.8
dihydroxyboryl             OB(O)C1C=COC1                   OB(O)C1CCOC1                   -110.8
trimethylsilyl             C[Si](C)(C)C1C=COC1             C[Si](C)(C)C1CCOC1             -104.2
difluoromethyl             FC(F)C1C=COC1                   FC(F)C1CCOC1                   -107.7
ethynyl                    C#CC1C=COC1                     C#CC1CCOC1                     -110.0
silyl                      [SiH3]C1C=COC1                  [SiH3]C1CCOC1                  -106.6
hydroxy                    OC1C=COC1                       OC1CCOC1                       -100.6